Computed isomers (gas phase, 298.15 K)

C10H17N (±0.9 kJ/mol)

isomer	enthalpy above the lowest of these (kJ/mol)
C(=N/CC1CCC1)/C1CCC1	15.8
C(=N\CC1CCC1)/C1CCC1	0.0

C14H16N2O (±3 kJ/mol)

isomer	enthalpy above the lowest of these (kJ/mol)
CC(=O)Nc1ccc2ccc(C(C)C)cc2n1	9.0
CC(C)(C)c1ccc2ccc(C(N)=O)nc2c1	0.0
CC(=O)N[C@@H]1CC[C@H](c2ccc(C#N)cc2)C1	78.5
c1ccc2nnc(C[C@@H]3CCCCO3)cc2c1	210.0

C5H7NSi (±1.4 kJ/mol)

isomer	enthalpy above the lowest of these (kJ/mol)
N#CCC=C=C[SiH3]	157.4
C#C/N=C/C=C/[SiH3]	263.1
N#CC=C=CC[SiH3]	165.7
C=C([SiH3])/C=C/C#N	102.4
N#C[C@@H]1C=C([SiH3])C1	149.2
C#CCC[SiH2]C#N	123.9
N#CC1=C[C@@H]([SiH3])C1	145.9
3-silylpyridine, [SiH3]c1cccnc1	0.0
2-silylpyridine, [SiH3]c1ccccn1	4.8

C8H11F3O (±0.9 kJ/mol)

isomer	enthalpy above the lowest of these (kJ/mol)
O=C[C@@H]1CCCC[C@@H]1C(F)(F)F	5.0
O=C[C@@H]1CCCC[C@H]1C(F)(F)F	0.0

C8H12N2O (±2 kJ/mol)

isomer	enthalpy above the lowest of these (kJ/mol)
C#CCNC(=O)NC1CCC1	231.5
CC(C)(C)c1cnc(O)nc1	0.0
CC(C)C[C@@](O)(C#N)CC#N	92.3
CC(=O)c1cc(C(C)C)n[nH]1	51.0
C#C[C@@H]1[C@@H]2CO[C@@H]2CN[C@@H]1N	332.8

C15H20O (±1.1 kJ/mol)

isomer	enthalpy above the lowest of these (kJ/mol)
C(=C\c1ccccc1)/OCC1CCCCC1	1.1
C(=C/c1ccccc1)/OCC1CCCCC1	0.0

C14H13N (±3 kJ/mol)

isomer	enthalpy above the lowest of these (kJ/mol)
c1ccc([C@@H]2C[C@H]2c2ccncc2)cc1	0.0
C#C[C@@H]1CC[C@H](c2ccc(C#N)cc2)C1	91.9
C=C/C=C/[C@@H]1C[C@H]1c1ccc(C#N)cc1	103.6

C9H13NO (±2 kJ/mol)

isomer	enthalpy above the lowest of these (kJ/mol)
C#CCC(=O)/C=C/CN(C)C	237.6
COc1ccc(CCN)cc1	0.0